Calculated proton affinities (gas phase, 298.15 K, from a machine-learned potential, ±2 kJ/mol)

**Clc1cscn1**

ion formed: atom, proton affinity (kJ/mol)
Clc1csc[nH+]1: N, 876.6

**CS(=O)C(Cc1ccc(Cl)cc1)C(=O)O**

CS(=[OH+])C(Cc1ccc(Cl)cc1)C(=O)O: O, 890.6